Computed reaction thermochemistry (gas phase, 298.15 K, from a machine-learned potential, ±3 kJ/mol)

reaction                                                                            type                                                          ΔH (kJ/mol)  Gibbs energy of reaction (kJ/mol)
CC(Br)(CBr)c1ccc(F)cc1 → C=C(C)c1ccc(F)cc1 + bromine, BrBr                          reverse of the addition of bromine to the C=C bond            108.9        58.6
C=C(C)c1ccc(F)c(Cl)c1 + hydrogen chloride, Cl → C=C(C)c1ccc(F)cc1 + chlorine, ClCl  reverse of the chlorination of the aromatic ring              112.0        109.7
C=C(C)CF + propene, C=CC → C=CC=C(C)CF + methane, C                                 reverse of the exchange of groups with methane                -31.4        -24.2
C=CC(Br)C(C)(Br)CF → C=CC=C(C)CF + bromine, BrBr                                    reverse of the addition of bromine to the C=C bond            103.4        51.0
C=CC(Br)C(C)F → C=CC=C(C)F + hydrogen bromide, Br                                   reverse of the addition of hydrogen bromide to the C=C bond   44.1         -0.1
C=CC(Br)C(C)(F)Br → C=CC=C(C)F + bromine, BrBr                                      reverse of the addition of bromine to the C=C bond            91.9         43.4
CC(=COc1ccccc1)CC(C)O → C=CCC(C)=COc1ccccc1 + water, O                              reverse of the addition of water to the C=C bond              50.7         1.4
C=CCC1(C)CC=CCC1Oc1ccccc1 → C=CCC(C)=COc1ccccc1 + 1,3-butadiene, C=CC=C             reverse of the Diels-Alder reaction with 1,3-butadiene        165.3        96.3
C=CCC1CC=CCC1(C)CO → C=CCC=C(C)CO + 1,3-butadiene, C=CC=C                           reverse of the Diels-Alder reaction with 1,3-butadiene        158.5        88.9
C=CCCC(C)(Br)CO → C=CCC=C(C)CO + hydrogen bromide, Br                               reverse of the addition of hydrogen bromide to the C=C bond   82.8         32.7
CC(C#CCCl)=Cc1ccncc1 + hydrogen chloride, Cl → CC#CC(C)=Cc1ccncc1 + chlorine, ClCl  reverse of the chlorination of a saturated carbon             101.5        96.3
CC#CC1(C)CC=CCC1c1ccncc1 → CC#CC(C)=Cc1ccncc1 + 1,3-butadiene, C=CC=C               reverse of the Diels-Alder reaction with 1,3-butadiene        144.9        80.4
CC#CC1CC=CCC1(C)N → CC#CC=C(C)N + 1,3-butadiene, C=CC=C                             reverse of the Diels-Alder reaction with 1,3-butadiene        127.4        63.2
CC(N)=CC#CCCl + hydrogen chloride, Cl → CC#CC=C(C)N + chlorine, ClCl                reverse of the chlorination of a saturated carbon             105.6        102.6
CC(Cl)(CCO)CB(O)O → CC(=CB(O)O)CCO + hydrogen chloride, Cl                          reverse of the addition of hydrogen chloride to the C=C bond  51.0         6.1
CC=CB(O)O + 1-propanol, CCCO → CC(=CB(O)O)CCO + methane, C                          reverse of the exchange of groups with methane                -33.8        -20.1